Acidities (calculated, isolated molecules, 298.15 K, ±0.02 eV):

**CS(=O)(=O)c1c[nH]cn1**

ion formed	atom	deprotonation enthalpy (eV)
[CH2-]S(=O)(=O)c1c[nH]cn1	C	15.914

**CS(=O)(=O)c1nc(-c2ccccc2)c[nH]1**

ion formed	atom	deprotonation enthalpy (eV)
CS(=O)(=O)c1nc(-c2ccccc2)c[n-]1	N	14.227
[CH2-]S(=O)(=O)c1nc(-c2ccccc2)c[nH]1	C	15.456

**CS(=O)(=O)c1nc(C(=O)O)c[nH]1**

ion formed	atom	deprotonation enthalpy (eV)
CS(=O)(=O)c1nc(C(=O)O)c[n-]1	N	13.768
CS(=O)(=O)c1nc(C(=O)[O-])c[nH]1	O	14.613
[CH2-]S(=O)(=O)c1nc(C(=O)O)c[nH]1	C	15.036

**CS(=O)(=O)c1nc(C(N)=O)c[nH]1**

ion formed	atom	deprotonation enthalpy (eV)
CS(=O)(=O)c1nc(C(N)=O)c[n-]1	N	14.051
[CH2-]S(=O)(=O)c1nc(C(N)=O)c[nH]1	C	15.263
CS(=O)(=O)c1nc(C([NH-])=O)c[nH]1	N	15.435

**CS(=O)(=O)c1nc(C2CC2)c[nH]1**

ion formed	atom	deprotonation enthalpy (eV)
CS(=O)(=O)c1nc(C2CC2)c[n-]1	N	14.451
[CH2-]S(=O)(=O)c1nc(C2CC2)c[nH]1	C	15.578

**CS(=O)(=O)c1nc(C=O)c[nH]1**

ion formed	atom	deprotonation enthalpy (eV)
CS(=O)(=O)c1nc(C=O)c[n-]1	N	13.912
[CH2-]S(=O)(=O)c1nc(C=O)c[nH]1	C	15.325

**CS(=O)(=O)c1nc(CO)c[nH]1**

ion formed	atom	deprotonation enthalpy (eV)
CS(=O)(=O)c1nc(CO)c[n-]1	N	14.235
[CH2-]S(=O)(=O)c1nc(CO)c[nH]1	C	15.406
CS(=O)(=O)c1nc(C[O-])c[nH]1	O	15.826

**CS(=O)(=O)c1nc(O)c[nH]1**

ion formed	atom	deprotonation enthalpy (eV)
CS(=O)(=O)c1nc(O)c[n-]1	N	14.329
CS(=O)(=O)c1nc([O-])c[nH]1	O	14.772
[CH2-]S(=O)(=O)c1nc(O)c[nH]1	C	15.397

**CS(=O)(=O)c1nc(S)c[nH]1**

ion formed	atom	deprotonation enthalpy (eV)
CS(=O)(=O)c1nc(S)c[n-]1	N	14.156
CS(=O)(=O)c1nc([S-])c[nH]1	S	14.506
[CH2-]S(=O)(=O)c1nc(S)c[nH]1	C	15.397

**CS(=O)(=O)c1nc([N+](=O)[O-])c[nH]1**

ion formed	atom	deprotonation enthalpy (eV)
CS(=O)(=O)c1nc([N+](=O)[O-])c[n-]1	N	13.615
[CH2-]S(=O)(=O)c1nc([N+](=O)[O-])c[nH]1	C	15.049

**CSc1c[nH]c(Br)n1**

ion formed	atom	deprotonation enthalpy (eV)
CSc1c[n-]c(Br)n1	N	14.404

**CSc1c[nH]c(C(C)(C)C)n1**

ion formed	atom	deprotonation enthalpy (eV)
CSc1c[n-]c(C(C)(C)C)n1	N	14.822